**Computed proton affinities of C=CC1CC(CO)CCC1=O (isolated molecules, 298.15 K, ±2 kJ/mol)**

ion formed: atom, proton affinity (kJ/mol)
- C=CC1CC(CO)CCC1=[OH+]: O, 875
- C=CC1CC(C[OH2+])CCC1=O: O, 771